Chain link cut from germanium, Ge28H52, heated, 1.5 ps at each temperature, computed

| temperature (K) | bonds left from before heating | pieces | outcome |
| --- | --- | --- | --- |
| 300 | 100% | 1 | holds its shape |
| 700 | 100% | 1 | holds its shape |
| 1100 | 100% | 1 | holds its shape |
| 1600 | 100% | 1 | holds its shape |
| 2200 | 93% | 2 | loses a piece |

Pieces at the end of 2200 K: Ge28H50 and H2

Cup cut from gold, Au68

Root-mean-square spreads of the atoms along three axes (Å): as cut 4.8 × 3.5 × 2.7, relaxed 4.0 × 2.6 × 2.4

Energy released: 33.9 eV, error not measured

Horse cut from copper chloride, Cu15Cl15

Root-mean-square spreads of the atoms along three axes (Å): as cut 4.4 × 2.4 × 1.8, relaxed 2.7 × 2.4 × 1.7

Energy released: 19.2 eV, ±2%

Letter cut from cubic boron nitride, B4H12N4, heated, 1.5 ps at each temperature

temperature (K)	bonds left from before heating	pieces	outcome
300	100%	1	bends but holds
700	100%	1	bends but holds
1100	100%	1	bends but holds
1600	100%	1	bends but holds
2200	86%	1	bends but holds

Six-legged bug cut from diamond, C37H38, heated, 1.5 ps at each temperature

temperature (K),bonds left from before heating,pieces,outcome
300,100%,1,holds its shape
700,100%,1,holds its shape
1100,100%,1,holds its shape
1600,100%,1,holds its shape
2200,100%,1,holds its shape

Snowman cut from magnesium oxide, Mg17O17

Root-mean-square spreads of the atoms along three axes (Å): as cut 3.4 × 1.5 × 1.4, relaxed 2.5 × 1.8 × 1.5

Energy released: 20.7 eV, ±2%

As cut (Å):
O -2.09 -2.07 -2.08
Mg -2.10 -2.08 0.02
O -2.07 -2.11 2.05
Mg -2.10 -0.01 -2.13
O -2.09 0.01 0.01
Mg -2.10 -0.00 2.09
O -2.11 -0.04 4.15
Mg -2.04 0.03 6.25
O -2.12 0.02 8.33
O -2.07 2.04 -2.07
Mg -2.09 2.06 0.00
O -2.07 2.08 2.08
O -2.07 2.10 6.27
Mg 0.01 -2.09 -2.11
O 0.03 -2.09 0.01
Mg 0.01 -2.08 2.06
O -0.03 -2.09 4.20
O 0.02 0.03 -2.05
Mg 0.01 0.03 -0.01
O -0.03 0.01 2.06
Mg -0.01 0.01 4.15
O 0.00 0.02 6.21
Mg -0.02 0.01 8.33
O -0.03 0.01 10.40
Mg -0.01 2.07 -2.07
O -0.01 2.07 -0.01
Mg -0.03 2.08 2.11
O 0.00 2.08 4.15
Mg 0.02 2.06 6.24
Mg 2.07 -2.07 0.01
Mg 2.04 -0.01 -2.06
O 2.07 0.02 0.01
Mg 2.08 -0.00 2.05
Mg 2.09 2.10 0.00

Relaxed (Å):
O (-2.18, -2.10, -1.50); Mg (-1.99, -2.59, 0.35); O (-1.85, -3.08, 2.18); Mg (-2.45, -0.23, -1.13); O (-2.42, -0.53, 0.91); Mg (-2.33, -1.32, 2.74); O (-2.63, -0.20, 4.23); Mg (-2.82, 1.68, 4.40); O (-2.14, 2.12, 6.23); O (-2.77, 1.67, -0.75); Mg (-3.17, 1.30, 1.06); O (-2.86, 2.36, 2.59); O (-0.53, 2.10, 4.33); Mg (-0.30, -1.86, -1.65); O (0.12, -2.28, 0.25); Mg (0.04, -2.74, 2.27); O (1.96, -2.39, 2.53); O (-0.41, 0.16, -1.27); Mg (-0.25, -0.26, 0.80); O (-0.20, -0.77, 2.75); Mg (-0.75, 0.01, 4.39); O (0.82, 0.15, 5.46); Mg (-0.23, 1.72, 6.34); O (1.41, 2.83, 6.34); Mg (-0.91, 1.98, -0.75); O (-0.01, 2.02, 0.99); Mg (-0.98, 2.58, 2.55); O (2.37, 1.08, 3.13); Mg (1.55, 1.79, 4.63); Mg (2.03, -1.90, 0.71); Mg (1.57, 0.21, -1.63); O (1.91, -0.05, 0.26); Mg (1.71, -0.75, 3.54); Mg (1.85, 1.45, 1.39)